**Calculated bonds broken and formed (gas phase, 298.15 K, bond dissociation enthalpies in kJ/mol, ±2 kJ/mol)**

O=C(O)C(C(=O)O)C1CC1 + C -> CC1CC1 + O=C(O)CC(=O)O
Broken: C-C in O=C(O)C(C(=O)O)C1CC1 378.5, C-H in C 438.0
Formed: C-C in CC1CC1 412.3, C-H in O=C(O)CC(=O)O 390.4
ΔH = 816.5 - 802.7 = 13.8 kJ/mol